Conformers, computed (gas phase, atoms numbered as in the SMILES, hydrogens last, machine-learned potential, ±0.1 kcal/mol)

COc1ccc([C@H]2CC[C@@H]2CF)cc1

| conformer | shape | relative energy (kcal/mol) |
| --- | --- | --- |
| 1 | C1-O2-C3-C4 -178°; C5-C6-C7-C8 -173°; C9-C10-C11-F12 -55° | 0.00 |
| 2 | C1-O2-C3-C4 0°; C5-C6-C7-C8 178°; C9-C10-C11-F12 -55° | 0.01 |
| 3 | C1-O2-C3-C4 -179°; C5-C6-C7-C8 53°; C9-C10-C11-F12 69° | 0.54 |
| 4 | C1-O2-C3-C4 180°; C5-C6-C7-C8 -150°; C9-C10-C11-F12 67° | 0.74 |
| 5 | C1-O2-C3-C4 1°; C5-C6-C7-C8 -35°; C9-C10-C11-F12 -49° | 1.47 |

COc1ccc([C@H]2CC[C@@H]2Cl)cc1

| conformer | shape | relative energy (kcal/mol) |
| --- | --- | --- |
| 1 | C1-O2-C3-C4 -180°; C5-C6-C7-C8 -47° | 0.00 |
| 2 | C1-O2-C3-C4 -179°; C5-C6-C7-C8 -160° | 0.15 |
| 3 | C1-O2-C3-C4 180°; C5-C6-C7-C8 133° | 0.17 |
| 4 | C1-O2-C3-C4 -180°; C5-C6-C7-C8 -29° | 2.91 |
| 5 | C1-O2-C3-C4 -179°; C5-C6-C7-C8 168° | 2.93 |

COc1ccc([C@H]2CC[C@H]2c2cccs2)cc1

| conformer | shape | relative energy (kcal/mol) |
| --- | --- | --- |
| 1 | C1-O2-C3-C4 180°; C5-C6-C7-C8 -34°; C9-C10-C11-C12 10° | 0.00 |
| 2 | C1-O2-C3-C4 180°; C5-C6-C7-C8 175°; C9-C10-C11-C12 -152° | 0.18 |
| 3 | C1-O2-C3-C4 0°; C5-C6-C7-C8 -10°; C9-C10-C11-C12 27° | 0.25 |
| 4 | C1-O2-C3-C4 -178°; C5-C6-C7-C8 -12°; C9-C10-C11-C12 27° | 0.26 |
| 5 | C1-O2-C3-C4 0°; C5-C6-C7-C8 -31°; C9-C10-C11-C12 -176° | 0.34 |

COc1ccc([C@H]2CC[C@@H]2c2cccs2)cc1

| conformer | shape | relative energy (kcal/mol) |
| --- | --- | --- |
| 1 | C1-O2-C3-C4 0°; C5-C6-C7-C8 142°; C9-C10-C11-C12 148° | 0.00 |
| 2 | C1-O2-C3-C4 -2°; C5-C6-C7-C8 -48°; C9-C10-C11-C12 8° | 0.31 |
| 3 | C1-O2-C3-C4 1°; C5-C6-C7-C8 -135°; C9-C10-C11-C12 -114° | 0.59 |
| 4 | C1-O2-C3-C4 0°; C5-C6-C7-C8 136°; C9-C10-C11-C12 -44° | 0.61 |
| 5 | C1-O2-C3-C4 179°; C5-C6-C7-C8 -57°; C9-C10-C11-C12 -135° | 0.68 |

dimethylphosphinocyclobutane, CP(C)C1CCC1

| conformer | shape | relative energy (kcal/mol) |
| --- | --- | --- |
| 1 | C1-P2-C4-C5 -178° | 0.00 |
| 2 | C1-P2-C4-C5 -57° | 0.52 |
| 3 | C1-P2-C4-C5 -63° | 0.88 |

CP(C)[C@H]1CC[C@H]1Br

| conformer | shape | relative energy (kcal/mol) |
| --- | --- | --- |
| 1 | C1-P2-C4-C5 74° | 0.00 |
| 2 | C1-P2-C4-C5 -37° | 1.15 |
| 3 | C1-P2-C4-C5 81° | 1.69 |
| 4 | C1-P2-C4-C5 77° | 2.08 |
| 5 | C1-P2-C4-C5 -170° | 2.75 |